Effects of one substituent, calculated (gas phase, 298.15 K, ±0.5 kcal/mol)

Bond dissociation enthalpy

| substituent | molecule | product | bond dissociation enthalpy (kcal/mol) |
| --- | --- | --- | --- |
| dimethylamino | CN(C)C(C#N)C[N+](=O)[O-] | CN(C)[C](C#N)C[N+](=O)[O-] + [H] | 81.8 |
| hydroxy | N#CC(O)C[N+](=O)[O-] | N#C[C](O)C[N+](=O)[O-] + [H] | 86.0 |
| carboxy | N#CC(C[N+](=O)[O-])C(=O)O | N#C[C](C[N+](=O)[O-])C(=O)O + [H] | 88.6 |
| acetoxy | CC(=O)OC(C#N)C[N+](=O)[O-] | CC(=O)O[C](C#N)C[N+](=O)[O-] + [H] | 92.5 |
| H | N#CCC[N+](=O)[O-] | N#C[CH]C[N+](=O)[O-] + [H] | 94.0 |

Deprotonation enthalpy

| substituent | molecule | product | deprotonation enthalpy (kcal/mol) |
| --- | --- | --- | --- |
| nitro | NC(CO)C[N+](=O)[O-] | NC([CH-][N+](=O)[O-])CO | 345.0 |
| formyl | NC(CO)CC=O | NC([CH-]C=O)CO | 351.3 |
| methylsulfonyl | CS(=O)(=O)CC(N)CO | CS(=O)(=O)[CH-]C(N)CO | 357.4 |
| methoxycarbonyl | COC(=O)CC(N)CO | COC(=O)[CH-]C(N)CO | 361.6 |
| carbamoyl | NC(=O)CC(N)CO | NC(=O)[CH-]C(N)CO | 363.2 |

Hydrolysis of the C(=O)-O bond with O

| substituent | molecule | product | reaction enthalpy (kcal/mol) |
| --- | --- | --- | --- |
| chloro | O=C(OCCl)C(O)C1CC1 | O=C(O)C(O)C1CC1 + OCCl | 0.4 |
| mercapto | O=C(OCS)C(O)C1CC1 | O=C(O)C(O)C1CC1 + OCS | 3.4 |
| hydroxy | O=C(OCO)C(O)C1CC1 | O=C(O)C(O)C1CC1 + OCO | 3.5 |
| methyl | CCOC(=O)C(O)C1CC1 | CCO + O=C(O)C(O)C1CC1 | 5.3 |
| ethyl | CCCOC(=O)C(O)C1CC1 | CCCO + O=C(O)C(O)C1CC1 | 5.7 |